# Conformers (computed, gas phase, atoms numbered as in the SMILES, hydrogens last, ±0.4 kJ/mol)

## Cc1ccc(C[C@@H](O)C(C)(C)C)cc1

{"conformer": "1", "shape": "C4-C5-C6-C7 -95°; C5-C6-C7-O8 61°; C6-C7-O8-H23 -52°; C6-C7-C9-C10 62°", "relative_energy_kj_per_mol": 0.00}
{"conformer": "2", "shape": "C4-C5-C6-C7 94°; C5-C6-C7-O8 72°; C6-C7-O8-H23 -163°; C6-C7-C9-C10 -174°", "relative_energy_kj_per_mol": 7.32}
{"conformer": "3", "shape": "C4-C5-C6-C7 -83°; C5-C6-C7-O8 72°; C6-C7-O8-H23 -162°; C6-C7-C9-C10 -174°", "relative_energy_kj_per_mol": 7.38}
{"conformer": "4", "shape": "C4-C5-C6-C7 74°; C5-C6-C7-O8 -60°; C6-C7-O8-H23 63°; C6-C7-C9-C10 166°", "relative_energy_kj_per_mol": 11.57}
{"conformer": "5", "shape": "C4-C5-C6-C7 80°; C5-C6-C7-O8 62°; C6-C7-O8-H23 52°; C6-C7-C9-C10 60°", "relative_energy_kj_per_mol": 11.82}

## CS[C@@H]1C(=O)NC(=O)[C@H]1C(F)F

{"conformer": "1", "shape": "C1-S2-C3-C4 -69°; C7-C9-C10-F11 64°", "relative_energy_kj_per_mol": 0.00}
{"conformer": "2", "shape": "C1-S2-C3-C4 53°; C7-C9-C10-F11 -179°", "relative_energy_kj_per_mol": 5.53}
{"conformer": "3", "shape": "C1-S2-C3-C4 -175°; C7-C9-C10-F11 -177°", "relative_energy_kj_per_mol": 6.64}
{"conformer": "4", "shape": "C1-S2-C3-C4 -67°; C7-C9-C10-F11 -63°", "relative_energy_kj_per_mol": 10.36}
{"conformer": "5", "shape": "C1-S2-C3-C4 53°; C7-C9-C10-F11 -64°", "relative_energy_kj_per_mol": 15.26}

19
CS[C@@H]1C(=O)NC(=O)[C@H]1C(F)F conformer 1, 0.00 kJ/mol
C -2.2907 -0.1199 -2.0529
S -1.5857 0.9461 -0.7847
C -0.0776 0.0306 -0.3782
C -0.4339 -1.2711 0.3217
O -0.9302 -2.2528 -0.1653
N -0.1052 -1.1252 1.6611
C 0.5593 0.0414 1.9643
O 0.9694 0.3677 3.0476
C 0.7128 0.8241 0.6654
C 2.1844 0.9355 0.3358
F 2.6940 -0.3060 0.1123
F 2.3473 1.6441 -0.8061
H -1.6056 -0.2138 -2.8922
H -2.5292 -1.0993 -1.6504
H -3.1996 0.3759 -2.3853
H 0.4892 -0.1736 -1.2848
H -0.2881 -1.8412 2.3458
H 0.3290 1.8333 0.8150
H 2.7602 1.4041 1.1309

19
CS[C@@H]1C(=O)NC(=O)[C@H]1C(F)F conformer 2, 5.53 kJ/mol
C -2.3634 -1.0264 -0.3197
S -2.1613 0.7235 0.0551
C -0.3833 0.8899 -0.1959
C 0.0434 0.3632 -1.5642
O -0.3459 0.7117 -2.6439
N 0.9724 -0.6457 -1.3443
C 1.2963 -0.8629 -0.0237
O 2.0807 -1.6772 0.3896
C 0.4947 0.1295 0.8059
C 1.4559 1.0218 1.5583
F 0.7630 1.9059 2.3135
F 2.1923 1.7449 0.6719
H -3.4119 -1.2526 -0.1445
H -1.7606 -1.6526 0.3359
H -2.1292 -1.2320 -1.3624
H -0.1939 1.9623 -0.1714
H 1.4049 -1.1531 -2.1002
H -0.0932 -0.4159 1.5433
H 2.1391 0.4656 2.1966

19
CS[C@@H]1C(=O)NC(=O)[C@H]1C(F)F conformer 3, 6.64 kJ/mol
C -0.4659 -1.4653 2.3059
S -1.6605 -0.5272 1.3396
C -0.5033 0.4914 0.3944
C -1.3257 1.4840 -0.4232
O -2.0859 2.3159 -0.0120
N -1.0481 1.2488 -1.7620
C -0.1152 0.2659 -1.9976
O 0.2901 -0.0884 -3.0741
C 0.3268 -0.2745 -0.6433
C 1.8185 -0.0756 -0.5066
F 2.2470 -0.6014 0.6695
F 2.1014 1.2537 -0.4735
H -1.0458 -2.1295 2.9418
H 0.1876 -2.0606 1.6730
H 0.1292 -0.8007 2.9279
H 0.1207 1.0554 1.0872
H -1.4787 1.7796 -2.5022
H 0.1258 -1.3454 -0.6241
H 2.3818 -0.5260 -1.3207

19
CS[C@@H]1C(=O)NC(=O)[C@H]1C(F)F conformer 4, 10.36 kJ/mol
C 1.5591 -2.3793 -1.1972
S 0.9076 -0.7578 -1.6319
C 0.3689 -0.1618 -0.0100
C -0.8036 -0.9893 0.4943
O -0.7733 -2.1265 0.8892
N -1.9351 -0.2059 0.3883
C -1.7063 1.0949 -0.0216
O -2.5501 1.9241 -0.2203
C -0.1925 1.2564 -0.1626
C 0.3596 2.1733 0.9099
F -0.1406 3.4170 0.7873
F -0.0002 1.7035 2.1363
H 0.7809 -3.0135 -0.7855
H 1.9335 -2.8048 -2.1250
H 2.3797 -2.2835 -0.4900
H 1.1934 -0.2278 0.6997
H -2.8589 -0.5537 0.5900
H 0.0302 1.7029 -1.1313
H 1.4476 2.2318 0.8805

## COc1ccnn1C(=O)c1c(S)cccc1CCOC(F)(F)F

{"conformer": "1", "shape": "C1-O2-C3-C4 0°; N6-N7-C8-O9 180°; N7-C8-C10-C11 -81°; C10-C11-S12-H29 63°; C15-C16-C17-C18 94°", "relative_energy_kj_per_mol": 0.00}
{"conformer": "2", "shape": "C1-O2-C3-C4 -1°; N6-N7-C8-O9 -175°; N7-C8-C10-C11 75°; C10-C11-S12-H29 -68°; C15-C16-C17-C18 87°", "relative_energy_kj_per_mol": 0.49}
{"conformer": "3", "shape": "C1-O2-C3-C4 1°; N6-N7-C8-O9 173°; N7-C8-C10-C11 -76°; C10-C11-S12-H29 68°; C15-C16-C17-C18 99°", "relative_energy_kj_per_mol": 0.53}
{"conformer": "4", "shape": "C1-O2-C3-C4 0°; N6-N7-C8-O9 178°; N7-C8-C10-C11 102°; C10-C11-S12-H29 46°; C15-C16-C17-C18 -72°", "relative_energy_kj_per_mol": 1.18}
{"conformer": "5", "shape": "C1-O2-C3-C4 -1°; N6-N7-C8-O9 -177°; N7-C8-C10-C11 95°; C10-C11-S12-H29 48°; C15-C16-C17-C18 95°", "relative_energy_kj_per_mol": 2.21}